## Conformers of CC(=O)CC(O)(O)c1ccc(N)cc1, computed (isolated molecules, atoms numbered as in the SMILES, hydrogens last, machine-learned potential, ±0.4 kJ/mol)

conformer: shape | energy above the lowest (kJ/mol)
1: C1-C2-C4-C5 -120°; C2-C4-C5-O6 -62°; C4-C5-O6-H20 39°; C4-C5-O7-H21 -175°; C4-C5-C8-C9 101°; hydrogen bond O6-H···O3 1.92 Å | 0.00
2: C1-C2-C4-C5 123°; C2-C4-C5-O6 -57°; C4-C5-O6-H20 176°; C4-C5-O7-H21 -41°; C4-C5-C8-C9 78°; hydrogen bond O7-H···O3 1.93 Å | 0.21
3: C1-C2-C4-C5 -179°; C2-C4-C5-O6 -61°; C4-C5-O6-H20 59°; C4-C5-O7-H21 -61°; C4-C5-C8-C9 88°; hydrogen bond O6-H···O3 2.14 Å; hydrogen bond O7-H···O3 2.17 Å | 9.43
4: C1-C2-C4-C5 116°; C2-C4-C5-O6 62°; C4-C5-O6-H20 -27°; C4-C5-O7-H21 -174°; C4-C5-C8-C9 101°; hydrogen bond O6-H···O3 1.95 Å | 9.69